# Reaction enthalpies from bond strengths, computed (isolated molecules, 298.15 K, bond dissociation enthalpies in kcal/mol, ±0.5 kcal/mol)

O=CNC(=S)NC=O + [H][H] (hydrogen) → C=O (formaldehyde) + NC(=S)NC=O
Broken: C-N in O=CNC(=S)NC=O 85.2, H-H in [H][H] (hydrogen) 104.1
Formed: C-H in C=O (formaldehyde) 88.1, N-H in NC(=S)NC=O 98.9
ΔH = 189.3 - 187.0 = 2.3 kcal/mol